## Isomers (calculated, isolated molecules, 298.15 K, ±0.2 kcal/mol)

### C12H13N

isomer: ΔH relative to the lowest isomer listed (kcal/mol)
CC#C[C@H]1N[C@@H]1c1ccc(C)cc1: 0.0
CC#C[C@H]1N[C@H]1c1ccc(C)cc1: 2.0

### C7H8S2

C/C(S)=C/c1cccs1: 0.0
C/C(S)=C\c1cccs1: 1.4